## Computed bond dissociation enthalpy by substituent (isolated molecules, 298.15 K, ±0.5 kcal/mol)

| substituent | molecule | product | bond dissociation enthalpy (kcal/mol) |
| --- | --- | --- | --- |
| H | CC(CC=O)N(C)C | C[CH]N(C)C + [CH2]C=O | 74.3 |
| 4-pyridyl | CN(C)C(CC=O)Cc1ccncc1 | CN(C)[CH]Cc1ccncc1 + [CH2]C=O | 74.1 |
| 4-methylphenyl | Cc1ccc(CC(CC=O)N(C)C)cc1 | Cc1ccc(C[CH]N(C)C)cc1 + [CH2]C=O | 74.2 |
| nitro | CN(C)C(CC=O)C[N+](=O)[O-] | CN(C)[CH]C[N+](=O)[O-] + [CH2]C=O | 70.7 |
| cyano | CN(C)C(CC#N)CC=O | CN(C)[CH]CC#N + [CH2]C=O | 73.9 |
| acetamido | CC(=O)NCC(CC=O)N(C)C | CC(=O)NC[CH]N(C)C + [CH2]C=O | 74.4 |